# Tautomers, computed (isolated molecules, 298.15 K, ±0.2 to 0.7 kcal/mol)

tautomer A: tautomer B, ΔH (A to B) (kcal/mol), ΔG (A to B) (kcal/mol), B at equilibrium (%)
- N=C(O)c1cnccc1-c1ccccc1: NC(=O)c1cnccc1-c1ccccc1, -11.6, -12.0, >99
- OC=C[SiH3]: O=CC[SiH3], -6.9, -7.4, >99
- OC=C(CCF)CC1CC1: O=CC(CCF)CC1CC1, -6.5, -7.0, >99
- CSC1=C(O)OC(=O)C1: CSC1CC(=O)OC1=O, -19.5, -18.9, >99
- CSc1cc(O)oc1O: CSC1CC(=O)OC1=O, -33.6, -32.9, >99
- CSC1C=C(O)OC1=O: CSC1CC(=O)OC1=O, -20.4, -20.2, >99